Computed isomers (isolated molecules, 298.15 K, from a machine-learned potential, ±4 kJ/mol):

C13H12N4O2S

isomer: enthalpy above the lowest of these (kJ/mol)
CCOc1ccnc(SCc2cc3ncncc3o2)n1: 0
C=Cc1cccc(C(=O)N(NC(N)=O)c2ccns2)c1: 5
CC(=O)c1cnc2c(c1)C[C@@H](Oc1nccnn1)CS2: 62
CC(=O)N/C(=N\O)c1scnc1/N=C/c1ccccc1: 65
C#Cn1ccc(S(=O)(=O)Nc2ncnc3c2CCC3)c1: 190
O=C(CC#CCSc1nnn(CO)n1)c1ccccc1: 253

C17H15N3O

O=Cc1cccc(CCCc2cnc3nccnc3c2)c1: 0
c1ccc2cc(OC[C@@H]3Cc4ncncc4N3)ccc2c1: 0